Calculated conformers of C[C@@H](/C=C/c1cccnc1)ONc1c[nH]cn1 (isolated molecules, atoms numbered as in the SMILES, hydrogens last, machine-learned potential, ±0.4 kJ/mol):

| conformer | shape | energy above the lowest (kJ/mol) |
| --- | --- | --- |
| 1 | C1-C2-C3-C4 -4°; C3-C4-C5-C6 -14°; C1-C2-O11-N12 172°; C2-O11-N12-C13 120°; O11-N12-C13-C14 -27° | 0.0 |
| 2 | C1-C2-C3-C4 -3°; C3-C4-C5-C6 158°; C1-C2-O11-N12 171°; C2-O11-N12-C13 120°; O11-N12-C13-C14 -27° | 1.3 |
| 3 | C1-C2-C3-C4 123°; C3-C4-C5-C6 8°; C1-C2-O11-N12 74°; C2-O11-N12-C13 122°; O11-N12-C13-C14 -25° | 3.4 |
| 4 | C1-C2-C3-C4 123°; C3-C4-C5-C6 -9°; C1-C2-O11-N12 75°; C2-O11-N12-C13 117°; O11-N12-C13-C14 -24° | 3.4 |
| 5 | C1-C2-C3-C4 -117°; C3-C4-C5-C6 -10°; C1-C2-O11-N12 65°; C2-O11-N12-C13 -127°; O11-N12-C13-C14 25° | 4.0 |